## Conformers of C[C@@H](CO)OC(=O)CB(O)O, computed (isolated molecules, atoms numbered as in the SMILES, hydrogens last, from a machine-learned potential, ±0.4 kJ/mol)

conformer: shape, energy above the lowest (kJ/mol)
- 1: C1-C2-C3-O4 -179°; C2-C3-O4-H18 -61°; C1-C2-O5-C6 82°; C2-O5-C6-O7 0°; O5-C6-C8-B9 147°; hydrogen bond O10-H···O7 1.92 Å, 0.00
- 2: C1-C2-C3-O4 60°; C2-C3-O4-H18 70°; C1-C2-O5-C6 162°; C2-O5-C6-O7 -8°; O5-C6-C8-B9 -80°; hydrogen bond O4-H···O11 2.07 Å, 9.74
- 3: C1-C2-C3-O4 -63°; C2-C3-O4-H18 -177°; C1-C2-O5-C6 83°; C2-O5-C6-O7 1°; O5-C6-C8-B9 138°; hydrogen bond O10-H···O7 1.95 Å, 19.61